Conformers, calculated (gas phase, atoms numbered as in the SMILES, hydrogens last, from a machine-learned potential, ±0.4 kJ/mol)

**N#C/C=C/[C@H]1C[C@H]1CN**

conformer	shape	ΔE (kJ/mol)
1	C3-C4-C5-C6 149°; C6-C7-C8-N9 151°; C7-C8-N9-H18 177°	0.0
2	C3-C4-C5-C6 147°; C6-C7-C8-N9 148°; C7-C8-N9-H18 -56°	2.2
3	C3-C4-C5-C6 149°; C6-C7-C8-N9 -90°; C7-C8-N9-H18 64°	3.6
4	C3-C4-C5-C6 19°; C6-C7-C8-N9 147°; C7-C8-N9-H18 64°	7.2
5	C3-C4-C5-C6 19°; C6-C7-C8-N9 -86°; C7-C8-N9-H18 64°	8.5

**N#C/C=C\[C@H]1C[C@H]1CN**

conformer	shape	ΔE (kJ/mol)
1	C3-C4-C5-C6 149°; C6-C7-C8-N9 148°; C7-C8-N9-H18 -53°	0.0
2	C3-C4-C5-C6 150°; C6-C7-C8-N9 -89°; C7-C8-N9-H18 64°	2.9
3	C3-C4-C5-C6 139°; C6-C7-C8-N9 141°; C7-C8-N9-H18 170°	3.4
4	C3-C4-C5-C6 41°; C6-C7-C8-N9 148°; C7-C8-N9-H18 61°	9.1
5	C3-C4-C5-C6 34°; C6-C7-C8-N9 -85°; C7-C8-N9-H18 179°	11.2

**N#C/C=C\[C@H]1C[C@@H]1CN**

conformer	shape	ΔE (kJ/mol)
1	C3-C4-C5-C6 150°; C6-C7-C8-N9 -154°; C7-C8-N9-H18 65°	0.0
2	C3-C4-C5-C6 149°; C6-C7-C8-N9 -150°; C7-C8-N9-H18 -60°	1.4
3	C3-C4-C5-C6 -108°; C6-C7-C8-N9 -141°; C7-C8-N9-H18 -170°	10.6
4	C3-C4-C5-C6 -36°; C6-C7-C8-N9 -29°; C7-C8-N9-H18 81°	11.9
5	C3-C4-C5-C6 -32°; C6-C7-C8-N9 -154°; C7-C8-N9-H18 64°	12.4

**NCCOC(=O)[C@H](O)C(=O)O**

conformer	shape	ΔE (kJ/mol)
1	H12-N1-C2-C3 73°; N1-C2-C3-O4 -62°; C2-C3-O4-C5 135°; C3-O4-C5-O6 11°; O4-C5-C7-O8 -169°; hydrogen bond N1-H···O10 2.30 Å; hydrogen bond O8-H···O6 2.00 Å; hydrogen bond O11-H···O8 1.90 Å	0.0
2	H12-N1-C2-C3 -63°; N1-C2-C3-O4 -61°; C2-C3-O4-C5 150°; C3-O4-C5-O6 10°; O4-C5-C7-O8 -166°; hydrogen bond O8-H···O6 2.02 Å; hydrogen bond O11-H···O8 1.90 Å	2.1
3	H12-N1-C2-C3 64°; N1-C2-C3-O4 58°; C2-C3-O4-C5 -96°; C3-O4-C5-O6 -5°; O4-C5-C7-O8 -173°; hydrogen bond O8-H···O6 1.97 Å; hydrogen bond O11-H···O8 1.89 Å	8.1
4	H12-N1-C2-C3 -74°; N1-C2-C3-O4 59°; C2-C3-O4-C5 79°; C3-O4-C5-O6 7°; O4-C5-C7-O8 -173°; hydrogen bond O8-H···O6 2.05 Å	9.2
5	H12-N1-C2-C3 -55°; N1-C2-C3-O4 57°; C2-C3-O4-C5 83°; C3-O4-C5-O6 8°; O4-C5-C7-O8 -142°	12.8